**Reaction enthalpies from bond strengths (calculated, gas phase, 298.15 K, bond dissociation enthalpies in kJ/mol, ±2 kJ/mol)**

COC1C=C1c1ccc(F)cc1 + Cl -> COC1C=C1c1ccc(F)c(Cl)c1 + [H][H]: ΔH 74.2 kJ/mol
  broken: C-H in COC1C=C1c1ccc(F)cc1 481.9, Cl-H in Cl 431.1
  formed: C-Cl in COC1C=C1c1ccc(F)c(Cl)c1 403.4, H-H in [H][H] 435.4

CN1CCOC([N+](=O)[O-])C1 + N -> NN1CCOC([N+](=O)[O-])C1 + C: ΔH 82.0 kJ/mol
  broken: N-C in CN1CCOC([N+](=O)[O-])C1 343.6, N-H in N 448.6
  formed: N-N in NN1CCOC([N+](=O)[O-])C1 272.2, C-H in C 438.0